Isomers (calculated, gas phase, 298.15 K)

C8H12BN3O3 (±0.011 eV)

isomer,enthalpy above the lowest of these (eV)
CC/C(=C/B(O)O)c1nncn1C(C)=O,0.000
CC/C(=C\B(O)O)c1nncn1C(C)=O,0.181

C11H13NO4S (±0.03 eV)

isomer,enthalpy above the lowest of these (eV)
CC(=O)c1cccc(C(=O)NCS(C)(=O)=O)c1,0.000
CC(=O)Nc1cccc(C(=O)CS(C)(=O)=O)c1,0.045
C=CCNS(=O)(=O)c1cccc(OC(C)=O)c1,1.017
Cc1ccc(CC(=O)O/N=C/S(C)(=O)=O)cc1,2.292
CS[C@@H](Cc1ccc([N+](=O)[O-])cc1)OC(C)=O,2.538

C8H12O2S (±0.009 eV)

isomer,enthalpy above the lowest of these (eV)
CC(=O)C1=CCC[C@@H]1[S@@](C)=O,0.000
CC(=O)C1=CCC[C@@H]1[S@](C)=O,0.002

C7H13ClN4O2 (±0.01 eV)

isomer,enthalpy above the lowest of these (eV)
NC[C@@H]1C[C@@H]2[C@H]1NCN[C@]2(Cl)[N+](=O)[O-],0.000
NC[C@@H]1C[C@H]2[C@@H]1NCN[C@]2(Cl)[N+](=O)[O-],0.016
NC[C@@H]1C[C@@H]2[C@H]1NCN[C@@]2(Cl)[N+](=O)[O-],0.147
NC[C@@H]1C[C@@H]2[C@@H]1NCN[C@@]2(Cl)[N+](=O)[O-],0.454

C11H20N2O (±0.03 eV)

isomer,enthalpy above the lowest of these (eV)
C[C@@H]1CCN[C@@H]2CCCC[C@@]12C(N)=O,0.000
C1CC[C@@H]2C[C@@H]3CNC[C@@H]3O[C@@H]2NC1,1.730

C7H11NO2 (±0.02 eV)

isomer,enthalpy above the lowest of these (eV)
CC(=O)N/C=C\[C@@H]1C[C@H]1O,0.000
CC(=O)O/C(=C\N)C1CC1,0.043

C4H5N3O2S2 (±0.009 eV)

isomer,enthalpy above the lowest of these (eV)
NS(=O)(=O)/C=C/c1ncns1,0.000
NS(=O)(=O)/C=C\c1ncns1,0.159

C15H20F2N2O3 (±0.014 eV)

isomer,enthalpy above the lowest of these (eV)
O=C(c1ccccc1)N1CC[C@@H](C(F)F)[C@H](CCO)[C@H]1NO,0.000
O=C(c1ccccc1)N1CC[C@@H](C(F)F)[C@H](CCO)[C@@H]1NO,0.056
O=C(c1ccccc1)N1CC[C@@H](C(F)F)[C@@H](CCO)[C@@H]1NO,0.093
O=C(c1ccccc1)N1CC[C@@H](C(F)F)[C@@H](CCO)[C@H]1NO,0.254